# Calculated tautomers (isolated molecules, 298.15 K, from a machine-learned potential, ±0.4 kcal/mol)

tautomer A,tautomer B,ΔH (A to B) (kcal/mol),ΔG (A to B) (kcal/mol),B at equilibrium (%)
CC(=O)C1(C#N)CCN1,C=C(O)C1(C#N)CCN1,8.8,9.8,<1